Calculated positions (Å) and forces (eV/Å, ±0.009), one bond to hydrogen stretched or pressed. Atoms in the order of the SMILES, hydrogens last

molecule	bond	relaxed length (Å)	length (Å)	force on H, away from its neighbour (eV/Å)	energy above the relaxed shape (eV)
CC(=O)C[C@@H]1C(=O)OC[C@H]1P(C)C	C13–H26	1.09	1.20	-2.64	0.16
CC/C=C/[C@@H](C=O)c1ccc(C(F)(F)F)cc1	C1–H19	1.09	1.42	-4.46	0.99

CC(=O)C[C@@H]1C(=O)OC[C@H]1P(C)C

atom	x (Å)	y (Å)	z (Å)	Fx (eV/Å)	Fy (eV/Å)	Fz (eV/Å)
C1	2.43	-2.72	-0.68	0.00	0.03	-0.04
C2	1.87	-1.35	-0.40	0.01	0.00	0.02
O3	2.27	-0.67	0.51	0.00	0.00	-0.01
C4	0.79	-0.87	-1.35	0.02	0.00	-0.02
C5	0.35	0.56	-1.12	0.00	0.00	0.02
C6	1.53	1.51	-1.22	0.00	0.00	0.01
O7	2.46	1.42	-1.97	0.00	0.01	0.01
O8	1.38	2.52	-0.35	0.01	-0.02	-0.02
C9	0.17	2.37	0.40	0.00	0.01	0.02
C10	-0.29	0.92	0.22	-0.01	-0.02	-0.03
P11	-2.13	0.80	0.27	-0.07	-0.01	0.03
C12	-2.39	1.30	2.02	0.00	0.02	-0.01
C13	-2.34	-1.02	0.47	-2.24	-0.39	0.67
H14	2.95	-2.71	-1.63	-0.01	0.00	0.02
H15	3.12	-3.01	0.11	0.01	-0.01	0.02
H16	1.62	-3.46	-0.76	-0.01	-0.01	0.00
H17	1.19	-0.96	-2.37	-0.01	0.00	0.01
H18	-0.05	-1.57	-1.29	-0.01	-0.01	0.00
H19	-0.33	0.85	-1.93	-0.01	0.01	-0.01
H20	-0.56	3.08	0.00	-0.01	0.00	-0.01
H21	0.39	2.63	1.43	0.00	0.00	0.00
H22	0.15	0.31	1.01	0.01	-0.01	0.01
H23	-3.43	1.15	2.28	0.00	-0.01	0.00
H24	-1.76	0.73	2.70	0.00	0.00	0.00
H25	-2.17	2.36	2.13	0.00	-0.01	0.00
H26	-3.47	-1.23	0.81	2.49	0.46	-0.75
H27	-1.66	-1.42	1.22	-0.09	-0.02	0.03
H28	-2.18	-1.52	-0.48	-0.09	-0.03	0.02

CC/C=C/[C@@H](C=O)c1ccc(C(F)(F)F)cc1

atom	x (Å)	y (Å)	z (Å)	Fx (eV/Å)	Fy (eV/Å)	Fz (eV/Å)
C1	1.75	-3.13	2.83	0.29	3.47	0.63
C2	1.64	-3.34	1.32	0.00	0.41	0.09
C3	0.41	-2.69	0.76	-0.03	-0.01	-0.02
C4	0.43	-1.73	-0.16	0.02	-0.01	-0.02
C5	-0.78	-1.06	-0.76	0.00	-0.02	0.02
C6	-2.00	-1.30	0.10	-0.05	-0.02	-0.03
O7	-2.98	-1.90	-0.26	0.05	0.02	0.02
C8	-0.61	0.43	-0.91	0.01	-0.02	0.01
C9	-1.16	1.10	-2.00	-0.01	0.02	-0.02
C10	-1.05	2.48	-2.12	0.00	0.01	0.00
C11	-0.40	3.20	-1.14	-0.01	0.00	-0.01
C12	-0.24	4.69	-1.27	0.02	0.02	-0.01
F13	-1.14	5.22	-2.10	-0.01	-0.01	0.00
F14	0.97	5.01	-1.75	0.00	-0.01	0.01
F15	-0.36	5.31	-0.09	0.00	0.00	0.00
C16	0.15	2.56	-0.03	-0.01	-0.03	0.00
C17	0.04	1.18	0.08	0.01	0.04	-0.01
H18	0.86	-3.52	3.34	-0.02	0.30	0.08
H19	1.86	-1.75	3.14	-0.36	-4.35	-0.94
H20	2.62	-3.64	3.24	0.07	0.29	0.07
H21	1.60	-4.41	1.11	0.00	-0.06	0.08
H22	2.52	-2.94	0.82	0.01	-0.02	0.00
H23	-0.54	-3.04	1.15	0.02	0.01	0.00
H24	1.39	-1.38	-0.55	-0.01	0.00	0.01
H25	-1.00	-1.49	-1.74	0.00	0.00	0.00
H26	-1.94	-0.86	1.12	0.00	0.00	0.01
H27	-1.67	0.53	-2.77	0.01	0.00	0.01
H28	-1.47	2.98	-2.98	0.00	-0.01	0.01
H29	0.65	3.13	0.74	0.00	0.00	0.01
H30	0.47	0.67	0.94	0.01	-0.02	0.01